## Computed enthalpies of isomers (gas phase, 298.15 K)

### C8H10N2O2 (±0.02 eV)

| isomer | ΔH relative to the lowest isomer listed (eV) |
| --- | --- |
| CC(C)c1ncc(C(=O)O)cn1 | 0.000 |
| CC(=O)Nc1ncccc1CO | 0.219 |
| CC(C)c1cnc(C(=O)O)nc1 | 0.245 |
| CN(C)c1ncccc1C(=O)O | 0.421 |
| CC(=O)Oc1cccnc1CN | 0.577 |
| CN(C)c1cccnc1C(=O)O | 0.712 |
| COC(=O)c1ncccc1CN | 0.795 |
| CCc1cnc(C(=O)OC)nc1 | 0.826 |

### C5H8F3NO2 (±0.02 eV)

| isomer | ΔH relative to the lowest isomer listed (eV) |
| --- | --- |
| O[C@]1(OC(F)(F)F)CCCN1 | 0.000 |
| FC(F)(F)O[C@H]1CCNCO1 | 0.429 |

### C6H13NO (±0.008 eV)

| isomer | ΔH relative to the lowest isomer listed (eV) |
| --- | --- |
| CC(C)C/N=C/CO | 0.000 |
| CC(C)C/N=C\CO | 0.307 |